# Computed conformers of C[Si](C)(C)[C@@H]1CC[C@@H]2C[C@H](CC(=O)c3ccccc3)CC[C@H]2C1 (gas phase, atoms numbered as in the SMILES, hydrogens last, from a machine-learned potential, ±0.4 kJ/mol)

conformer: shape, energy above the lowest (kJ/mol)
- 1: C1-Si2-C5-C6 173°; C9-C10-C11-C12 71°; C10-C11-C12-O13 8°; C11-C12-C14-C15 177°, 0.0
- 2: C1-Si2-C5-C6 55°; C9-C10-C11-C12 167°; C10-C11-C12-O13 -8°; C11-C12-C14-C15 -177°, 0.2
- 3: C1-Si2-C5-C6 -65°; C9-C10-C11-C12 63°; C10-C11-C12-O13 -104°; C11-C12-C14-C15 7°, 1.1
- 4: C1-Si2-C5-C6 -65°; C9-C10-C11-C12 58°; C10-C11-C12-O13 -108°; C11-C12-C14-C15 14°, 1.2
- 5: C1-Si2-C5-C6 173°; C9-C10-C11-C12 178°; C10-C11-C12-O13 104°; C11-C12-C14-C15 -9°, 1.2